# Electron affinities of radicals (computed, gas phase, 298.15 K, ±0.5 kcal/mol)

radical	anion	electron affinity (kcal/mol)
CN(C)CN=C[CH]C(N)=O	CN(C)CN=C[CH-]C(N)=O	54.0
CN(C)CN=CCC([NH])=O	CN(C)CN=CCC([NH-])=O	72.2